Isomers of C10H9F3N2 (calculated, isolated molecules, 298.15 K, ±3 kJ/mol):

isomer	relative enthalpy (kJ/mol)
N#CC[C@H](N)c1ccc(C(F)(F)F)cc1	0.0
N#C[C@H](N)Cc1ccc(C(F)(F)F)cc1	6.5
N#C[C@](N)(CC(F)F)c1ccc(F)cc1	55.4
FC(F)(F)c1ccc(C2=NNCC2)cc1	67.2